Computed heats of reaction (isolated molecules, 298.15 K, ±0.02 eV)

reaction	type	heat of reaction (eV)	Gibbs energy of reaction (eV)
CCc1ccc(C)o1 + C = CC + Cc1ccc(C)o1	exchange of groups with methane	0.105	0.086